## Computed reaction energies (gas phase, 298.15 K, ±0.7 kcal/mol)

reaction: type; heat of reaction (kcal/mol)
- CN(C)COC(=O)C(O)CO + methane, C → ethanol, CCO + CN(C)COC(=O)CO: exchange of groups with methane; 8.1
- CN(C)COC(=O)C(O)Cl + water, O → CN(C)CO + O=C(O)C(O)Cl: hydrolysis of the C(=O)-O bond; 5.9